**Electron affinities of radicals (calculated, gas phase, 298.15 K, from a machine-learned potential, ±0.5 kcal/mol)**

| radical | anion | electron affinity (kcal/mol) |
| --- | --- | --- |
| FC(F)C1C[N]COC1 | FC(F)C1C[N-]COC1 | 38.5 |